Proton affinities (computed, gas phase, 298.15 K, from a machine-learned potential, ±1.9 kJ/mol):

Cc1csc(F)n1

ion formed: atom, proton affinity (kJ/mol)
- Cc1csc(F)[nH+]1: N, 876

Cc1csc(N(C)C)n1

- Cc1csc(N(C)C)[nH+]1: N, 971
- Cc1csc([NH+](C)C)n1: N, 901